Relaxed molecules: calculated positions (bohr); atoms in the order of the SMILES, hydrogens last

atom x y z
C1 4.142 1.109 -1.395
C2 1.570 2.101 -0.525
C3 -0.492 0.355 -1.306
N4 -1.725 0.322 -3.365
O5 -0.930 2.295 -4.948
O6 -1.022 -1.674 0.268
C7 -2.347 -1.094 2.401
C8 -2.732 -3.406 3.982
O9 -3.069 1.001 2.871
H10 4.210 0.991 -3.447
H11 5.643 2.364 -0.766
H12 4.505 -0.763 -0.626
H13 1.198 3.947 -1.347
H14 1.513 2.293 1.521
H15 -2.027 2.091 -6.376
H16 -3.728 -4.831 2.886
H17 -0.908 -4.189 4.515
H18 -3.807 -2.911 5.654

Bonds of each atom but hydrogen, with their lengths:
C1: C2 2.891, H10 2.057, H11 2.055, H12 2.056
C2: C1 2.891, C3 2.813, H13 2.055, H14 2.056
C3: C2 2.813, N4 2.400, O6 2.622
N4: C3 2.400, O5 2.652
O5: N4 2.652, H15 1.812
O6: C3 2.622, C7 2.577
C7: O6 2.577, C8 2.827, O9 2.265
C8: C7 2.827, H16 2.055, H17 2.055, H18 2.048
O9: C7 2.265

Double bonds: C3=N4, C7=O9

C3=N4 E: O6 and O5 on opposite sides

SMILES: CC/C(=N\O)OC(C)=O


atom x y z
N1 9.216 1.573 2.387
C2 7.714 -0.183 0.937
C3 4.905 -0.237 1.530
O4 4.009 1.126 3.161
C5 3.375 -2.026 0.028
C6 0.869 -1.840 -0.299
C7 -0.792 0.212 0.820
O8 -1.109 -0.153 3.447
C9 -3.346 0.260 -0.443
C10 -3.495 0.772 -3.024
C11 -5.808 0.809 -4.265
C12 -7.967 0.328 -2.870
F13 -10.216 0.363 -4.051
C14 -7.890 -0.178 -0.310
C15 -5.555 -0.212 0.901
H16 8.997 1.217 4.253
H17 8.555 3.348 2.129
H18 8.434 -2.100 1.198
H19 7.920 0.215 -1.077
H20 4.396 -3.539 -0.900
H21 -0.066 -3.253 -1.450
H22 0.134 2.033 0.486
H23 0.523 0.236 4.162
H24 -1.787 1.151 -4.085
H25 -5.955 1.210 -6.259
H26 -9.623 -0.538 0.702
H27 -5.438 -0.594 2.900

Bonds of each atom but hydrogen, with their lengths:
N1: C2 2.728, H16 1.912, H17 1.912
C2: N1 2.728, C3 2.871, H18 2.064, H19 2.063
C3: C2 2.871, O4 2.307, C5 2.792
O4: C3 2.307
C5: C3 2.792, C6 2.534, H20 2.048
C6: C5 2.534, C7 2.867, H21 2.048
C7: C6 2.867, O8 2.671, C9 2.850, H22 2.070
O8: C7 2.671, H23 1.824
C9: C7 2.850, C10 2.636, C15 2.628
C10: C9 2.636, C11 2.625, H24 2.046
C11: C10 2.625, C12 2.615, H25 2.039
C12: C11 2.615, F13 2.540, C14 2.611
F13: C12 2.540
C14: C12 2.611, C15 2.631, H26 2.039
C15: C9 2.628, C14 2.631, H27 2.039

Double bonds: C3=O4, C5=C6
Aromatic bonds: C9:C10, C9:C15, C10:C11, C11:C12, C12:C14, C14:C15

C7 [C@H]: H22, O8, C9 anticlockwise seen from C6
C5=C6 Z: C3 and C7 on the same side

SMILES: NCC(=O)/C=C\[C@H](O)c1ccc(F)cc1